Conformers (calculated, isolated molecules, atoms numbered as in the SMILES, hydrogens last, ±0.4 kJ/mol)

**CC[C@]1(CN)C[C@@]2(F)[C@H](Cl)C[C@@]12C(C)(C)C**

| conformer | shape | relative energy (kJ/mol) |
| --- | --- | --- |
| 1 | C1-C2-C3-C4 53°; C2-C3-C4-N5 65°; C3-C4-N5-H24 -176°; C11-C12-C13-C14 -167° | 0.0 |
| 2 | C1-C2-C3-C4 53°; C2-C3-C4-N5 68°; C3-C4-N5-H24 53°; C11-C12-C13-C14 -50° | 2.8 |
| 3 | C1-C2-C3-C4 61°; C2-C3-C4-N5 -117°; C3-C4-N5-H24 63°; C11-C12-C13-C14 -43° | 5.6 |
| 4 | C1-C2-C3-C4 -51°; C2-C3-C4-N5 82°; C3-C4-N5-H24 67°; C11-C12-C13-C14 -170° | 10.8 |
| 5 | C1-C2-C3-C4 59°; C2-C3-C4-N5 -99°; C3-C4-N5-H24 51°; C11-C12-C13-C14 -162° | 10.9 |

**CC[C@]1(CO)CCSCC[C@H]1C**

| conformer | shape | relative energy (kJ/mol) |
| --- | --- | --- |
| 1 | C1-C2-C3-C4 -63°; C2-C3-C4-O5 -49°; C3-C4-O5-H20 -170° | 0.0 |
| 2 | C1-C2-C3-C4 49°; C2-C3-C4-O5 56°; C3-C4-O5-H20 72° | 0.3 |
| 3 | C1-C2-C3-C4 180°; C2-C3-C4-O5 -60°; C3-C4-O5-H20 -180° | 0.8 |
| 4 | C1-C2-C3-C4 180°; C2-C3-C4-O5 -70°; C3-C4-O5-H20 174° | 2.8 |
| 5 | C1-C2-C3-C4 61°; C2-C3-C4-O5 62°; C3-C4-O5-H20 180° | 4.3 |

**CC[C@]1(CS[C@@H]2CSCC[C@H](CN)C2)CN1**

| conformer | shape | relative energy (kJ/mol) |
| --- | --- | --- |
| 1 | C1-C2-C3-C4 56°; C2-C3-C4-S5 52°; C3-C4-S5-C6 63°; C4-S5-C6-C7 -175°; C10-C11-C12-N13 62° | 0.0 |
| 2 | C1-C2-C3-C4 62°; C2-C3-C4-S5 178°; C3-C4-S5-C6 -82°; C4-S5-C6-C7 -79°; C10-C11-C12-N13 63° | 4.4 |
| 3 | C1-C2-C3-C4 -56°; C2-C3-C4-S5 -61°; C3-C4-S5-C6 180°; C4-S5-C6-C7 -74°; C10-C11-C12-N13 62° | 4.4 |
| 4 | C1-C2-C3-C4 -55°; C2-C3-C4-S5 -61°; C3-C4-S5-C6 172°; C4-S5-C6-C7 -74°; C10-C11-C12-N13 62° | 5.6 |
| 5 | C1-C2-C3-C4 177°; C2-C3-C4-S5 55°; C3-C4-S5-C6 71°; C4-S5-C6-C7 -86°; C10-C11-C12-N13 63° | 7.4 |

**CC[C@]1(CS[C@@H]2CSCC[C@@H](CN)C2)CN1**

| conformer | shape | relative energy (kJ/mol) |
| --- | --- | --- |
| 1 | C1-C2-C3-C4 60°; C2-C3-C4-S5 49°; C3-C4-S5-C6 57°; C4-S5-C6-C7 -170°; C10-C11-C12-N13 -166°; hydrogen bond N16-H···N13 2.20 Å | 0.0 |
| 2 | C1-C2-C3-C4 60°; C2-C3-C4-S5 51°; C3-C4-S5-C6 57°; C4-S5-C6-C7 -162°; C10-C11-C12-N13 -159° | 1.8 |
| 3 | C1-C2-C3-C4 62°; C2-C3-C4-S5 56°; C3-C4-S5-C6 67°; C4-S5-C6-C7 46°; C10-C11-C12-N13 -175°; hydrogen bond N16-H···N13 2.27 Å | 2.6 |
| 4 | C1-C2-C3-C4 -73°; C2-C3-C4-S5 155°; C3-C4-S5-C6 -82°; C4-S5-C6-C7 -74°; C10-C11-C12-N13 -60° | 2.7 |
| 5 | C1-C2-C3-C4 60°; C2-C3-C4-S5 50°; C3-C4-S5-C6 56°; C4-S5-C6-C7 -156°; C10-C11-C12-N13 -62° | 7.0 |

**CC[C@]1(Cc2cnoc2NO)CCN[C@H]1OCC(C)=O**

| conformer | shape | relative energy (kJ/mol) |
| --- | --- | --- |
| 1 | C1-C2-C3-C4 56°; C2-C3-C4-C5 61°; C3-C4-C5-C6 -78°; O8-C9-N10-O11 61°; C9-N10-O11-H30 -113°; hydrogen bond N10-H···O20 2.20 Å | 0.0 |
| 2 | C1-C2-C3-C4 -89°; C2-C3-C4-C5 54°; C3-C4-C5-C6 -95°; O8-C9-N10-O11 -139°; C9-N10-O11-H30 -92°; hydrogen bond O11-H···O16 1.77 Å | 9.6 |
| 3 | C1-C2-C3-C4 172°; C2-C3-C4-C5 50°; C3-C4-C5-C6 -81°; O8-C9-N10-O11 -157°; C9-N10-O11-H30 -90°; hydrogen bond O11-H···O16 1.93 Å | 14.9 |
| 4 | C1-C2-C3-C4 66°; C2-C3-C4-C5 46°; C3-C4-C5-C6 -89°; O8-C9-N10-O11 51°; C9-N10-O11-H30 -113°; hydrogen bond N10-H···O16 2.13 Å | 18.1 |
| 5 | C1-C2-C3-C4 -68°; C2-C3-C4-C5 -69°; C3-C4-C5-C6 -92°; O8-C9-N10-O11 -134°; C9-N10-O11-H30 -121° | 33.6 |

**CC[C@]1(Cl)C[C@H](S(N)(=O)=O)C[C@@](F)([N+](=O)[O-])CS1**

| conformer | shape | relative energy (kJ/mol) |
| --- | --- | --- |
| 1 | C1-C2-C3-Cl4 66°; C5-C6-S7-N8 174°; C6-S7-N8-H27 130°; C11-C12-N14-O15 73° | 0.0 |
| 2 | C1-C2-C3-Cl4 -58°; C5-C6-S7-N8 175°; C6-S7-N8-H27 131°; C11-C12-N14-O15 72° | 0.4 |
| 3 | C1-C2-C3-Cl4 -179°; C5-C6-S7-N8 175°; C6-S7-N8-H27 -100°; C11-C12-N14-O15 -106° | 2.2 |
| 4 | C1-C2-C3-Cl4 66°; C5-C6-S7-N8 66°; C6-S7-N8-H27 -127°; C11-C12-N14-O15 -109° | 3.3 |
| 5 | C1-C2-C3-Cl4 -59°; C5-C6-S7-N8 66°; C6-S7-N8-H27 -126°; C11-C12-N14-O15 69° | 3.4 |